Electron affinities of radicals, calculated (gas phase, 298.15 K, ±0.6 kcal/mol)

| radical | anion | electron affinity (kcal/mol) |
| --- | --- | --- |
| CC[C](O)C(=O)Cc1ccc(OC)cc1 | CC[C-](O)C(=O)Cc1ccc(OC)cc1 | 33.1 |
| CCC([O])C(=O)Cc1ccc(OC)cc1 | CCC([O-])C(=O)Cc1ccc(OC)cc1 | 59.2 |
| CCC(O)C(=O)[CH]c1ccc(OC)cc1 | CCC(O)C(=O)[CH-]c1ccc(OC)cc1 | 52.4 |
| [C]#CC(O)C(=O)OCN(C)C | [C-]#CC(O)C(=O)OCN(C)C | 82.1 |
| C#C[C](O)C(=O)OCN(C)C | C#C[C-](O)C(=O)OCN(C)C | 36.0 |
| C#CC([O])C(=O)OCN(C)C | C#CC([O-])C(=O)OCN(C)C | 65.9 |
| COC(=O)[C]1CCN(N(C)C)C(=O)C1 | COC(=O)[C-]1CCN(N(C)C)C(=O)C1 | 42.4 |
| COC(=O)C1[CH]C(=O)N(N(C)C)CC1 | COC(=O)C1[CH-]C(=O)N(N(C)C)CC1 | 42.0 |